## Conformers of CN(CCO)c1nnsn1, calculated (gas phase, atoms numbered as in the SMILES, hydrogens last, from a machine-learned potential, ±0.004 eV)

conformer,shape,energy above the lowest (eV)
1,C1-N2-C3-C4 -84°; N2-C3-C4-O5 63°; C3-C4-O5-H18 -175°; C1-N2-C6-N7 172°,0.000
2,C1-N2-C3-C4 116°; N2-C3-C4-O5 -59°; C3-C4-O5-H18 67°; C1-N2-C6-N7 172°,0.012
3,C1-N2-C3-C4 -110°; N2-C3-C4-O5 -83°; C3-C4-O5-H18 31°; C1-N2-C6-N7 1°; hydrogen bond O5-H···N10 2.00 Å,0.044
4,C1-N2-C3-C4 -79°; N2-C3-C4-O5 180°; C3-C4-O5-H18 71°; C1-N2-C6-N7 171°,0.045
5,C1-N2-C3-C4 -80°; N2-C3-C4-O5 174°; C3-C4-O5-H18 170°; C1-N2-C6-N7 172°,0.062